Bond dissociation enthalpies of N#CC1C=COC1 (calculated, isolated molecules, 298.15 K, ±0.4 kcal/mol):

| bond | radicals formed | bond dissociation enthalpy (kcal/mol) |
| --- | --- | --- |
| C-C | [C]#N + [CH]1C=COC1 | 100.8 |
| C-H | N#C[C]1C=COC1 + hydrogen atom ([H]) | 75.7 |
| C-H | N#CC1[C]=COC1 + hydrogen atom ([H]) | 120.2 |
| C-H | N#CC1C=[C]OC1 + hydrogen atom ([H]) | 117.0 |
| C-H | N#CC1[CH]OC=C1 + hydrogen atom ([H]) | 95.1 |